Effects of one substituent (calculated, isolated molecules, 298.15 K, machine-learned potential, ±2 kJ/mol):

Bond dissociation enthalpy

substituent	molecule	product	bond dissociation enthalpy (kJ/mol)
ethynyl	C#Cc1ccc2ccc(C(=O)O)nc2c1	C#Cc1[c]cc2ccc(C(=O)O)nc2c1 + [H]	479
amino	Nc1ccc2ccc(C(=O)O)nc2c1	Nc1[c]cc2ccc(C(=O)O)nc2c1 + [H]	475
fluoro	O=C(O)c1ccc2ccc(F)cc2n1	O=C(O)c1ccc2c[c]c(F)cc2n1 + [H]	484
dimethylamino	CN(C)c1ccc2ccc(C(=O)O)nc2c1	CN(C)c1[c]cc2ccc(C(=O)O)nc2c1 + [H]	465
tert-butyl	CC(C)(C)c1ccc2ccc(C(=O)O)nc2c1	CC(C)(C)c1[c]cc2ccc(C(=O)O)nc2c1 + [H]	468

substituent	molecule	product	bond dissociation enthalpy (kJ/mol)
methylsulfinyl	CS(=O)N1C=CCC1	CS(=O)N1[CH]CC=C1 + [H]	398
vinyl	C=CN1C=CCC1	C=CN1[CH]CC=C1 + [H]	372
cyanomethyl	N#CCN1C=CCC1	N#CCN1[CH]CC=C1 + [H]	384
carboxymethyl	O=C(O)CN1C=CCC1	O=C(O)CN1[CH]CC=C1 + [H]	382
difluoromethyl	FC(F)N1C=CCC1	FC(F)N1[CH]CC=C1 + [H]	388

Deprotonation enthalpy

substituent	molecule	product	deprotonation enthalpy (kJ/mol)
acetyl	CC(=O)C1CN(O)CCO1	CC(=O)[C-]1CN(O)CCO1	1520
formyl	O=CC1CN(O)CCO1	O=C[C-]1CN(O)CCO1	1506
carboxy	O=C(O)C1CN(O)CCO1	O=C(O)[C-]1CN(O)CCO1	1512
carbamoyl	NC(=O)C1CN(O)CCO1	NC(=O)[C-]1CN(O)CCO1	1556
nitro	O=[N+]([O-])C1CN(O)CCO1	O=[N+]([O-])[C-]1CN(O)CCO1	1463